**Electron affinities of radicals (calculated, isolated molecules, 298.15 K, machine-learned potential, ±0.6 kcal/mol)**

radical: anion | electron affinity (kcal/mol)
[C]#CN1CCN(CO)CC1: [C-]#CN1CCN(CO)CC1 | 48.3
C#CN1CCN(C[O])CC1: C#CN1CCN(C[O-])CC1 | 54.7
CC(=O)OCNC(=O)[CH]OS(C)(=O)=O: CC(=O)OCNC(=O)[CH-]OS(C)(=O)=O | 55.4
[CH2]C(=O)OCNC(=O)COS(C)(=O)=O: [CH2-]C(=O)OCNC(=O)COS(C)(=O)=O | 62.1
[CH2]S(=O)(=O)OCC(=O)NCOC(C)=O: [CH2-]S(=O)(=O)OCC(=O)NCOC(C)=O | 67.5
CC(=O)OC[N]C(=O)COS(C)(=O)=O: CC(=O)OC[N-]C(=O)COS(C)(=O)=O | 86.3